# Bonds broken and formed (computed, isolated molecules, 298.15 K, bond dissociation enthalpies in kcal/mol, ±0.6 kcal/mol)

CC(C)c1cccc(C(=O)OCCl)c1 + [H][H] → O=C(OCCl)c1ccccc1 + CCC: ΔH -4.6 kcal/mol
  broken: C-C in CC(C)c1cccc(C(=O)OCCl)c1 101.5, H-H in [H][H] 104.1
  formed: C-H in O=C(OCCl)c1ccccc1 111.8, C-H in CCC 98.4